Electron affinities of radicals, computed (gas phase, 298.15 K, from a machine-learned potential, ±0.4 kcal/mol):

radical: anion, electron affinity (kcal/mol)
- [NH]CC(N)CBr: [NH-]CC(N)CBr, 29.1
- NC(S)[CH]C(=O)O: NC(S)[CH-]C(=O)O, 52.0
- NC([S])Cc1cccs1: NC([S-])Cc1cccs1, 55.2
- NC([S])CC(=O)O: NC([S-])CC(=O)O, 68.2
- NC(S)CC([O])=O: NC(S)CC(=O)[O-], 89.8